**Calculated deprotonation enthalpies (gas phase, 298.15 K, from a machine-learned potential, ±0.5 kcal/mol)**

CC(=O)Nc1ccc(C=O)[nH]1:

ion formed,atom,deprotonation enthalpy (kcal/mol)
CC(=O)[N-]c1ccc(C=O)[nH]1,N,333.3
CC(=O)Nc1ccc(C=O)[n-]1,N,337.1
[CH2-]C(=O)Nc1ccc(C=O)[nH]1,C,355.9

c1ccc(Oc2cnc[nH]2)cc1:

ion formed,atom,deprotonation enthalpy (kcal/mol)
c1ccc(Oc2cnc[n-]2)cc1,N,338.3

N=CC(=O)O:

ion formed,atom,deprotonation enthalpy (kcal/mol)
N=CC(=O)[O-],O,333.3

O=C1CCCC1CO:

ion formed,atom,deprotonation enthalpy (kcal/mol)
O=C1[CH-]CCC1CO,C,355.3
O=C1CCC[C-]1CO,C,357.5
O=C1CCCC1C[O-],O,368.5

CC(=O)Nc1cc(N)c(CO)c(S(=O)(=O)NC(F)F)c1NN:

ion formed,atom,deprotonation enthalpy (kcal/mol)
CC(=O)Nc1cc(N)c(CO)c(S(=O)(=O)[N-]C(F)F)c1NN,N,314.7
CC(=O)[N-]c1cc(N)c(CO)c(S(=O)(=O)NC(F)F)c1NN,N,329.7
CC(=O)Nc1cc(N)c(CO)c(S(=O)(=O)NC(F)F)c1[N-]N,N,334.4
CC(=O)Nc1cc([NH-])c(CO)c(S(=O)(=O)NC(F)F)c1NN,N,337.6
[CH2-]C(=O)Nc1cc(N)c(CO)c(S(=O)(=O)NC(F)F)c1NN,C,354.9

CN(CCl)C(=O)CS(C)=O:

ion formed,atom,deprotonation enthalpy (kcal/mol)
CN(CCl)C(=O)[CH-]S(C)=O,C,346.6
[CH2-]S(=O)CC(=O)N(C)CCl,C,364.7

C=Cc1cc2ccc(O)cc2o1:

ion formed,atom,deprotonation enthalpy (kcal/mol)
C=Cc1cc2ccc([O-])cc2o1,O,342.4